# Computed bond dissociation enthalpies (isolated molecules, 298.15 K, ±2 kJ/mol)

## O=C(OCCCO)OCc1ccc(Cl)cc1

bond	radicals formed	bond dissociation enthalpy (kJ/mol)
C-O	O=[C]OCc1ccc(Cl)cc1 + [O]CCCO	440.8
C-O	[O]C(=O)OCc1ccc(Cl)cc1 + [CH2]CCO	394.2
C-C	[CH2]OC(=O)OCc1ccc(Cl)cc1 + [CH2]CO	393.4
C-C	[CH2]COC(=O)OCc1ccc(Cl)cc1 + [CH2]O	381.4
C-O	[CH2]CCOC(=O)OCc1ccc(Cl)cc1 + hydroxyl radical ([OH])	409.1
C-O	O=[C]OCCCO + [O]Cc1ccc(Cl)cc1	435.4
C-O	[O]C(=O)OCCCO + [CH2]c1ccc(Cl)cc1	327.8
C-C	[CH2]OC(=O)OCCCO + Clc1cc[c]cc1	434.6
C-Cl	O=C(OCCCO)OCc1cc[c]cc1 + chlorine atom ([Cl])	405.6
C-H	O=C(O[CH]CCO)OCc1ccc(Cl)cc1 + hydrogen atom ([H])	426.9
C-H	O=C(OC[CH]CO)OCc1ccc(Cl)cc1 + hydrogen atom ([H])	424.9
C-H	O=C(OCC[CH]O)OCc1ccc(Cl)cc1 + hydrogen atom ([H])	405.2
O-H	[O]CCCOC(=O)OCc1ccc(Cl)cc1 + hydrogen atom ([H])	452.8
C-H	O=C(O[CH]c1ccc(Cl)cc1)OCCCO + hydrogen atom ([H])	375.7
C-H	O=C(OCCCO)OCc1[c]cc(Cl)cc1 + hydrogen atom ([H])	476.4
C-H	O=C(OCCCO)OCc1c[c]c(Cl)cc1 + hydrogen atom ([H])	480.4

## CCc1nc(C#Cc2nc(S)nnc2OCCNC)[nH]c1Br

bond	radicals formed	bond dissociation enthalpy (kJ/mol)
C-C	methyl radical ([CH3]) + [CH2]c1nc(C#Cc2nc(S)nnc2OCCNC)[nH]c1Br	331.2
C-C	ethyl radical ([CH2]C) + CNCCOc1nnc(S)nc1C#Cc1n[c]c(Br)[nH]1	463.0
C-C	CCc1n[c][nH]c1Br + [C]#Cc1nc(S)nnc1OCCNC	623.1
C-C	[C]#Cc1nc(CC)c(Br)[nH]1 + CNCCOc1[c]nc(S)nn1	540.6
C-S	CCc1nc(C#Cc2n[c]nnc2OCCNC)[nH]c1Br + sulfanyl radical ([SH])	367.7
C-O	CCc1nc(C#Cc2[c]nnc(S)n2)[nH]c1Br + CNCC[O]	454.4
C-O	CCc1nc(C#Cc2nc(S)nnc2[O])[nH]c1Br + [CH2]CNC	319.7
C-C	[CH2]Oc1nnc(S)nc1C#Cc1nc(CC)c(Br)[nH]1 + [CH2]NC	365.2
C-N	[CH2]COc1nnc(S)nc1C#Cc1nc(CC)c(Br)[nH]1 + C[NH]	369.8
C-N	CCc1nc(C#Cc2nc(S)nnc2OCC[NH])[nH]c1Br + methyl radical ([CH3])	351.2
C-Br	CCc1[c][nH]c(C#Cc2nc(S)nnc2OCCNC)n1 + bromine atom ([Br])	362.7
C-H	[CH2]Cc1nc(C#Cc2nc(S)nnc2OCCNC)[nH]c1Br + hydrogen atom ([H])	429.3
C-H	C[CH]c1nc(C#Cc2nc(S)nnc2OCCNC)[nH]c1Br + hydrogen atom ([H])	369.5
S-H	CCc1nc(C#Cc2nc([S])nnc2OCCNC)[nH]c1Br + hydrogen atom ([H])	372.6
C-H	CCc1nc(C#Cc2nc(S)nnc2O[CH]CNC)[nH]c1Br + hydrogen atom ([H])	407.1
C-H	CCc1nc(C#Cc2nc(S)nnc2OC[CH]NC)[nH]c1Br + hydrogen atom ([H])	387.7
N-H	CCc1nc(C#Cc2nc(S)nnc2OCC[N]C)[nH]c1Br + hydrogen atom ([H])	398.3
C-H	[CH2]NCCOc1nnc(S)nc1C#Cc1nc(CC)c(Br)[nH]1 + hydrogen atom ([H])	395.3
N-H	CCC1=C(Br)[N]C(C#Cc2nc(S)nnc2OCCNC)=N1 + hydrogen atom ([H])	374.5

## Brc1cccc(Br)c1

bond	radicals formed	bond dissociation enthalpy (kJ/mol)
C-Br	bromine atom ([Br]) + Brc1c[c]ccc1	341.1
C-H	Brc1[c]ccc(Br)c1 + hydrogen atom ([H])	479.9
C-H	Brc1c[c]cc(Br)c1 + hydrogen atom ([H])	472.4
C-H	Brc1[c]c(Br)ccc1 + hydrogen atom ([H])	482.6

## CSc1ccc(N(C)C)nc1

bond	radicals formed	bond dissociation enthalpy (kJ/mol)
C-S	methyl radical ([CH3]) + CN(C)c1ccc([S])cn1	261.9
C-S	C[S] + CN(C)c1cc[c]cn1	367.5
C-N	CSc1cc[c]nc1 + C[N]C	403.9
C-N	C[N]c1ccc(SC)cn1 + methyl radical ([CH3])	301.1
C-H	[CH2]Sc1ccc(N(C)C)nc1 + hydrogen atom ([H])	393.1
C-H	CSc1[c]cc(N(C)C)nc1 + hydrogen atom ([H])	470.2
C-H	CSc1c[c]c(N(C)C)nc1 + hydrogen atom ([H])	463.4
C-H	[CH2]N(C)c1ccc(SC)cn1 + hydrogen atom ([H])	378.9
C-H	CSc1[c]nc(N(C)C)cc1 + hydrogen atom ([H])	446.3